## Computed conformers (gas phase, atoms numbered as in the SMILES, hydrogens last, ±0.4 kJ/mol)

### C1COCO[C@@H]2CC[C@@H]3OCC[C@@]32C1

conformer: shape | ΔE (kJ/mol)
1: differs in other angles | 0.0
2: differs in other angles | 4.2
3: differs in other angles | 6.8
4: differs in other angles | 6.9
5: differs in other angles | 18.3

### C1COCO[C@@H]2CC[C@@H]3OCC[C@]32C1

1: differs in other angles | 0.0
2: differs in other angles | 15.0
3: differs in other angles | 29.0

### C1COCO[C@@H]2CCC[C@@H]2C1

1: differs in other angles | 0.0
2: differs in other angles | 2.0
3: differs in other angles | 6.2
4: differs in other angles | 16.4
5: differs in other angles | 27.4

### C1COCO[C@@H]2CCC[C@H]2C1

1: differs in other angles | 0.0
2: differs in other angles | 0.6
3: differs in other angles | 5.9
4: differs in other angles | 10.0
5: differs in other angles | 26.2

### C1COO[C@@H]2CCC[C@H]2C1

1: differs in other angles | 0.0
2: differs in other angles | 6.3

### C1CS[C@@H](CS[C@H]2C[C@@H]3CS[C@@H]4CCCC[C@@]34CSCO2)C1

1: S3-C4-C5-S6 -56°; C4-C5-S6-C7 -67°; C5-S6-C7-C8 177°; S11 on C12 equatorial; C18 on C17 axial; C9 on C17 equatorial | 0.0
2: S3-C4-C5-S6 -174°; C4-C5-S6-C7 -102°; C5-S6-C7-C8 179°; S11 on C12 equatorial; C18 on C17 axial; C9 on C17 equatorial | 0.5
3: S3-C4-C5-S6 177°; C4-C5-S6-C7 75°; C5-S6-C7-C8 162°; S11 on C12 equatorial; C18 on C17 axial; C9 on C17 equatorial | 2.0
4: S3-C4-C5-S6 64°; C4-C5-S6-C7 -97°; C5-S6-C7-C8 173°; S11 on C12 equatorial; C18 on C17 axial; C9 on C17 equatorial | 6.1
5: S3-C4-C5-S6 -172°; C4-C5-S6-C7 -89°; C5-S6-C7-C8 178°; S11 on C12 equatorial; C18 on C17 axial; C9 on C17 equatorial | 7.5